Enthalpies of isomers (calculated, gas phase, 298.15 K)

C5H6ClF3O2 (±0.2 kcal/mol)

| isomer | ΔH relative to the lowest isomer listed (kcal/mol) |
| --- | --- |
| FC(F)(F)O[C@@H]1OCC[C@H]1Cl | 0.0 |
| FC(F)(F)O[C@@H]1OCC[C@@H]1Cl | 1.9 |

C9H7ClO3 (±0.6 kcal/mol)

| isomer | ΔH relative to the lowest isomer listed (kcal/mol) |
| --- | --- |
| O=C(O)c1cccc(C(=O)CCl)c1 | 0.0 |
| O=C(O)CC(=O)c1ccc(Cl)cc1 | 0.1 |
| O=C(O)CC(=O)c1cccc(Cl)c1 | 0.6 |
| O=C(O)C(=O)Cc1ccc(Cl)cc1 | 5.2 |
| O=C(Cl)CC(=O)Oc1ccccc1 | 8.4 |
| O=CCOC(=O)c1cccc(Cl)c1 | 15.8 |

C13H13NO (±0.2 kcal/mol)

| isomer | ΔH relative to the lowest isomer listed (kcal/mol) |
| --- | --- |
| C=C/C=C(\CC=C)C(=O)c1ccncc1 | 0.0 |
| C=C/C=C(/CC=C)C(=O)c1ccncc1 | 1.4 |

C9H18N2O (±0.2 kcal/mol)

| isomer | ΔH relative to the lowest isomer listed (kcal/mol) |
| --- | --- |
| C=C[C@@H](N/C=C\COC)N(C)C | 0.0 |
| C=C[C@@H](N/C=C/COC)N(C)C | 1.9 |

C8H13NO (±0.5 kcal/mol)

| isomer | ΔH relative to the lowest isomer listed (kcal/mol) |
| --- | --- |
| CC(C)CC(=O)CCC#N | 0.0 |
| C=CCC(=O)/C=C/CCN | 29.3 |
| NCC(=O)/C=C/CC1CC1 | 34.2 |

C10H8F3NO3 (±0.3 kcal/mol)

| isomer | ΔH relative to the lowest isomer listed (kcal/mol) |
| --- | --- |
| O=C1OC[C@@H](OC(F)(F)F)[C@@H]1c1ccncc1 | 0.0 |
| O=C1OC[C@@H](OC(F)(F)F)[C@H]1c1ccncc1 | 0.4 |